Reaction thermochemistry, calculated (gas phase, 298.15 K, machine-learned potential, ±3 kJ/mol)

reaction: reaction enthalpy (kJ/mol) | Gibbs energy of reaction (kJ/mol)
Cc1ccc(C(C=O)CB(O)O)cc1 + methane, C -> formaldehyde, C=O + Cc1ccc(C(C)CB(O)O)cc1: 46.4 | 43.6
O=C(O)c1nc(S)cs1 + methylamine, CN -> CNC(=O)c1nc(S)cs1 + water, O: -46.9 | -45.9
C#Cc1cocc1C=O + methane, C -> acetylene, C#C + Cc1cocc1C=O: 23.3 | 23.3
CC(C)c1cccnc1C(N)=O + chlorine, ClCl -> CC(CCl)c1cccnc1C(N)=O + hydrogen chloride, Cl: -125.5 | -122.1
CC(=O)CNC(=O)NC[N+](=O)[O-] + methylamine, CN -> CN=C(C)CNC(=O)NC[N+](=O)[O-] + water, O: -7.1 | 2.2
O=C(O)c1nc[nH]n1 + chlorine, ClCl -> O=C(O)c1n[nH]c(Cl)n1 + hydrogen chloride, Cl: -105.9 | -104.2